Deprotonation enthalpies (calculated, isolated molecules, 298.15 K, ±0.6 kcal/mol)

**CCc1cccc(C=CCC#N)c1**

ion formed	atom	deprotonation enthalpy (kcal/mol)
CCc1cccc(C=C[CH-]C#N)c1	C	345.4

**CCc1cccc(C=CCC(=O)O)c1**

ion formed	atom	deprotonation enthalpy (kcal/mol)
CCc1cccc(C=CCC(=O)[O-])c1	O	338.4
CCc1cccc(C=C[CH-]C(=O)O)c1	C	344.2

**CCc1cccc(C=CCO)c1**

ion formed	atom	deprotonation enthalpy (kcal/mol)
CCc1cccc(C=CC[O-])c1	O	369.4

**CN(C)c1cccc(C=CCC#N)c1**

ion formed	atom	deprotonation enthalpy (kcal/mol)
CN(C)c1cccc(C=C[CH-]C#N)c1	C	345.4

**CN(C)c1cccc(C=CCCO)c1**

ion formed	atom	deprotonation enthalpy (kcal/mol)
CN(C)c1cccc(C=CCC[O-])c1	O	365.5